Distorted molecules: computed positions (Å) and forces (kcal/mol/Å, ±0.2); atoms in the order of the SMILES, hydrogens last

## C#CC[C@H]1N[C@H]1C#CC

Energy above the relaxed shape: 29.0 kcal/mol

C1: at (-0.261, 2.776, 1.779); force (-119.8, -185.3, -123.7)
C2: at (-0.853, 1.811, 1.153); force (80.2, 135.2, 82.9)
C3: at (-1.544, 0.732, 0.480); force (13.9, 3.7, 20.2)
C4: at (-1.272, -0.545, 1.213); force (7.3, -54.3, -95.7)
N5: at (-1.600, -1.846, 0.422); force (50.1, 9.2, 110.4)
C6: at (-0.140, -1.462, 0.774); force (-84.2, 35.5, -7.9)
C7: at (0.718, -0.986, -0.220); force (17.6, 1.1, -28.9)
C8: at (1.406, -0.652, -1.153); force (40.9, 13.6, -32.9)
C9: at (2.376, -0.233, -2.278); force (-71.1, 0.2, 57.6)
H10: at (0.246, 3.449, 2.282); force (47.7, 65.9, 47.4)
H11: at (-1.174, 0.675, -0.521); force (2.1, -3.8, -17.0)
H12: at (-2.589, 0.970, 0.479); force (-15.9, -2.7, -3.2)
H13: at (-1.622, -0.644, 2.162); force (-17.1, -0.6, 58.6)
H14: at (-1.742, -1.700, -0.506); force (-9.0, 24.7, -77.1)
H15: at (0.252, -2.081, 1.490); force (21.0, -31.9, 36.3)
H16: at (2.055, -0.710, -3.145); force (-12.0, -15.6, -37.6)
H17: at (2.307, 0.824, -2.388); force (3.2, 17.0, -4.1)
H18: at (3.340, -0.539, -2.072); force (45.3, -11.9, 14.7)

## c1coc([C@H]2CC[C@H]2C2CC2)c1

Energy above the relaxed shape: 38.2 kcal/mol

C1: at (-3.011, 0.150, 1.397); force (-108.7, -42.7, 29.1)
C2: at (-2.043, 0.317, 2.279); force (20.6, -9.2, 38.4)
O3: at (-0.893, 0.690, 1.684); force (-11.6, 17.2, -30.5)
C4: at (-1.266, 0.839, 0.329); force (41.2, -18.1, 37.6)
C5: at (-0.228, 1.182, -0.561); force (60.4, 25.2, -69.5)
C6: at (0.840, 2.237, 0.029); force (-4.9, 6.2, -66.4)
C7: at (1.792, 1.076, 0.266); force (49.6, -2.6, 13.0)
C8: at (0.986, 0.126, -0.719); force (23.5, 102.6, 34.0)
C9: at (0.872, -1.219, -0.326); force (-76.9, -24.0, 38.0)
C10: at (0.407, -2.220, -1.405); force (8.8, -0.7, 51.3)
C11: at (1.751, -2.220, -0.739); force (51.2, 0.9, -103.2)
C12: at (-2.493, 0.399, 0.147); force (-19.0, 19.0, -34.5)
H13: at (-4.084, -0.198, 1.621); force (46.8, 15.0, -6.2)
H14: at (-1.995, 0.109, 3.325); force (0.6, 3.3, 7.3)
H15: at (-0.594, 1.427, -1.619); force (0.4, -3.4, 39.8)
H16: at (0.481, 2.842, 0.867); force (7.2, -1.8, -6.6)
H17: at (1.240, 2.867, -0.871); force (-21.1, -17.0, 41.6)
H18: at (2.943, 1.249, 0.033); force (-54.1, -8.3, 11.3)
H19: at (1.689, 0.789, 1.334); force (5.2, -7.0, -15.9)
H20: at (1.486, 0.281, -1.661); force (-6.1, -5.3, -15.8)
H21: at (0.432, -1.389, 0.677); force (4.4, 5.5, -15.6)
H22: at (0.376, -1.817, -2.359); force (-4.0, 10.9, -36.5)
H23: at (-0.277, -2.988, -1.140); force (-11.3, -7.0, 1.9)
H24: at (2.563, -2.062, -1.461); force (-4.3, 14.2, 10.5)
H25: at (2.011, -2.989, -0.168); force (14.2, -69.2, 61.2)
H26: at (-2.971, 0.433, -0.794); force (-11.9, -3.7, -14.2)